## Bonds broken and formed (calculated, isolated molecules, 298.15 K, bond dissociation enthalpies in kJ/mol, ±3 kJ/mol)

CC(=O)Oc1cccc2cc(C)[nH]c12 + S → CS + CC(=O)Oc1cccc2cc[nH]c12; broken C-C in CC(=O)Oc1cccc2cc(C)[nH]c12 466, S-H in S 380; formed C-S in CS 311, C-H in CC(=O)Oc1cccc2cc[nH]c12 497; ΔH 846 - 808 = 38 kJ/mol

CC(=O)Oc1cccc2cc(CO)[nH]c12 + CCl → COc1cccc2cc(CO)[nH]c12 + CC(=O)Cl; broken O-C in CC(=O)Oc1cccc2cc(CO)[nH]c12 289, C-Cl in CCl 350; formed O-C in COc1cccc2cc(CO)[nH]c12 243, C-Cl in CC(=O)Cl 352; ΔH 639 - 595 = 44 kJ/mol